## Computed isomers (isolated molecules, 298.15 K)

### C5H9NOS (±0.8 kJ/mol)

| isomer | enthalpy above the lowest of these (kJ/mol) |
| --- | --- |
| CS[C@@H]1C(=O)N[C@H]1C | 0.0 |
| CS[C@@H]1C(=O)N[C@@H]1C | 4.2 |

### C15H13NO (±1.1 kJ/mol)

| isomer | enthalpy above the lowest of these (kJ/mol) |
| --- | --- |
| c1coc([C@H]2C=C[C@@H](c3ccncc3)C=C2)c1 | 0.0 |
| c1coc([C@H]2C=C[C@H](c3ccncc3)C=C2)c1 | 2.9 |

### C14H18O2 (±1.1 kJ/mol)

| isomer | enthalpy above the lowest of these (kJ/mol) |
| --- | --- |
| Cc1ccc([C@@H]2C(=O)OC[C@H]2C(C)C)cc1 | 0.0 |
| Cc1ccc([C@@H]2C(=O)OC[C@@H]2C(C)C)cc1 | 4.3 |

### C8H10OSSi (±2 kJ/mol)

| isomer | enthalpy above the lowest of these (kJ/mol) |
| --- | --- |
| CC#C[SiH2]OCc1cccs1 | 0.0 |
| CC#CCO[SiH2]c1cccs1 | 25.3 |
| O=C[C@@H]([SiH3])/C=C/c1cccs1 | 52.6 |

### C6H8F3NO (±0.9 kJ/mol)

| isomer | enthalpy above the lowest of these (kJ/mol) |
| --- | --- |
| CC(=O)N/C=C\CC(F)(F)F | 0.0 |
| CC(=O)N/C=C/CC(F)(F)F | 0.1 |

### C5H8O3S (±1.7 kJ/mol)

| isomer | enthalpy above the lowest of these (kJ/mol) |
| --- | --- |
| CS/C=C/C(=O)OCO | 0.0 |
| CO/C=C/C(=O)OCS | 43.7 |

### C6H8ClNO3 (±0.9 kJ/mol)

| isomer | enthalpy above the lowest of these (kJ/mol) |
| --- | --- |
| CC(=O)N[C@@H]1C[C@@H](Cl)OC1=O | 0.0 |
| CC(=O)N[C@@H]1C[C@H](Cl)OC1=O | 6.3 |

### C5H11NO3S (±0.8 kJ/mol)

| isomer | enthalpy above the lowest of these (kJ/mol) |
| --- | --- |
| CO[C@@H]1OC[C@@](C)(NO)S1 | 0.0 |
| CO[C@@H]1OC[C@](C)(NO)S1 | 3.0 |